Calculated tautomers (gas phase, 298.15 K, ±0.014 to 0.03 eV)

{"tautomer_a": "C=C(O)OC#CC", "tautomer_b": "CC#COC(C)=O", "delta_h_a_to_b_ev": -1.088, "delta_g_a_to_b_ev": -1.111, "b_at_equilibrium": ">99"}
{"tautomer_a": "CC(C)(C)c1cccc(N=C(O)CCO)c1", "tautomer_b": "CC(C)(C)c1cccc(NC(=O)CCO)c1", "delta_h_a_to_b_ev": -0.556, "delta_g_a_to_b_ev": -0.562, "b_at_equilibrium": ">99"}
{"tautomer_a": "CC(C)(C)c1cccc(NC(O)=CCO)c1", "tautomer_b": "CC(C)(C)c1cccc(NC(=O)CCO)c1", "delta_h_a_to_b_ev": -1.027, "delta_g_a_to_b_ev": -1.028, "b_at_equilibrium": ">99"}
{"tautomer_a": "C=C(O)CN=C(O)C(C)CC1CC1", "tautomer_b": "CC(=O)CNC(=O)C(C)CC1CC1", "delta_h_a_to_b_ev": -1.121, "delta_g_a_to_b_ev": -1.169, "b_at_equilibrium": ">99"}
{"tautomer_a": "C=C(O)CNC(=O)C(C)CC1CC1", "tautomer_b": "CC(=O)CNC(=O)C(C)CC1CC1", "delta_h_a_to_b_ev": -0.485, "delta_g_a_to_b_ev": -0.548, "b_at_equilibrium": ">99"}
{"tautomer_a": "CC(=O)CNC(O)=C(C)CC1CC1", "tautomer_b": "CC(=O)CNC(=O)C(C)CC1CC1", "delta_h_a_to_b_ev": -1.179, "delta_g_a_to_b_ev": -1.194, "b_at_equilibrium": ">99"}
{"tautomer_a": "CC(O)=CNC(O)=C(C)CC1CC1", "tautomer_b": "CC(=O)CNC(=O)C(C)CC1CC1", "delta_h_a_to_b_ev": -1.594, "delta_g_a_to_b_ev": -1.636, "b_at_equilibrium": ">99"}
{"tautomer_a": "C=NC(O)=CNC(=C)O", "tautomer_b": "C=NC(=O)CNC(C)=O", "delta_h_a_to_b_ev": -1.538, "delta_g_a_to_b_ev": -1.621, "b_at_equilibrium": ">99"}
{"tautomer_a": "C=NC(O)=CNC(C)=O", "tautomer_b": "C=NC(=O)CNC(C)=O", "delta_h_a_to_b_ev": -0.296, "delta_g_a_to_b_ev": -0.351, "b_at_equilibrium": ">99"}
{"tautomer_a": "C=NC(O)=CN=C(C)O", "tautomer_b": "C=NC(=O)CNC(C)=O", "delta_h_a_to_b_ev": -0.746, "delta_g_a_to_b_ev": -0.778, "b_at_equilibrium": ">99"}
{"tautomer_a": "C=NC(=O)CN=C(C)O", "tautomer_b": "C=NC(=O)CNC(C)=O", "delta_h_a_to_b_ev": -0.594, "delta_g_a_to_b_ev": -0.618, "b_at_equilibrium": ">99"}
{"tautomer_a": "CSCNC(O)C(N)=C1CC1", "tautomer_b": "CSCNC(=O)C(N)C1CC1", "delta_h_a_to_b_ev": -1.502, "delta_g_a_to_b_ev": -1.510, "b_at_equilibrium": ">99"}
{"tautomer_a": "CSCNC(O)=C(N)C1CC1", "tautomer_b": "CSCNC(=O)C(N)C1CC1", "delta_h_a_to_b_ev": -0.921, "delta_g_a_to_b_ev": -0.946, "b_at_equilibrium": ">99"}
{"tautomer_a": "CSCNC(O)C(=N)C1CC1", "tautomer_b": "CSCNC(=O)C(N)C1CC1", "delta_h_a_to_b_ev": -0.874, "delta_g_a_to_b_ev": -0.875, "b_at_equilibrium": ">99"}
{"tautomer_a": "CSCN=C(O)C(N)C1CC1", "tautomer_b": "CSCNC(=O)C(N)C1CC1", "delta_h_a_to_b_ev": -0.619, "delta_g_a_to_b_ev": -0.634, "b_at_equilibrium": ">99"}
{"tautomer_a": "[O-][N+](O)=CC(O)CC1CC1", "tautomer_b": "O=[N+]([O-])CC(O)CC1CC1", "delta_h_a_to_b_ev": -0.537, "delta_g_a_to_b_ev": -0.546, "b_at_equilibrium": ">99"}